Heats of reaction, calculated (gas phase, 298.15 K, ±0.6 kcal/mol):

reaction: type, heat of reaction (kcal/mol), ΔG (kcal/mol), log10 K
Cc1cnnnc1O + ClCl -> Cc1c(O)nnnc1Cl + Cl: chlorination of the aromatic ring, -28.7, -28.4, 20.8
Cc1cnnnc1O + ClCl -> Oc1nnncc1CCl + Cl: chlorination of a saturated carbon, -24.0, -23.6, 17.3
Cc1cccnc1Cl + ClCl -> Cc1ccc(Cl)nc1Cl + Cl: chlorination of the aromatic ring, -29.9, -29.4, 21.6
Cc1cccnc1Cl + ClCl -> Cc1c(Cl)ccnc1Cl + Cl: chlorination of the aromatic ring, -28.3, -28.0, 20.5
Sc1ccc(S)nc1 + ClCl -> Sc1ccc(S)c(Cl)n1 + Cl: chlorination of the aromatic ring, -30.6, -29.8, 21.8
Sc1ccc(S)nc1 + O[N+](=O)[O-] -> O=[N+]([O-])c1cc(S)cnc1S + O: nitration of the aromatic ring with nitric acid, -23.9, -22.2, 16.3